Computed vibrations (gas phase, harmonic)

**OC/C=N\O, C2H5NO2**

Frequencies (harmonic, cm-1): 134, 246, 334, 432, 479, 558, 738, 872, 893, 922, 1054, 1101, 1246, 1321, 1370, 1376, 1451, 1504, 1706, 3020, 3126, 3191, 3814, 3852
Zero-point energy: 207.8 kJ/mol
Entropy at 298.15 K (vibrations below 60 cm^-1 counted as 60): 306.0 J/(mol K)
Rotational constants (GHz): 9.097, 4.416, 3.289

**CN(O)/C=C/c1nc(N)c(Cl)n1C(F)F, C7H9ClF2N4O**

Frequencies (harmonic, cm-1): 28, 40, 62, 68, 80, 138, 167, 178, 196, 223, 235, 247, 260, 276, 293, 324, 356, 434, 441, 497, 513, 539, 586, 615, 639, 709, 726, 751, 837, 842, 856, 939, 969, 1062, 1076, 1108, 1124, 1129, 1153, 1186, 1221, 1297, 1316, 1331, 1351, 1378, 1385, 1407, 1449, 1452, 1478, 1487, 1520, 1554, 1632, 1680, 1705, 3028, 3120, 3156, 3156, 3198, 3247, 3557, 3662, 3816
Zero-point energy: 457.5 kJ/mol
Entropy at 298.15 K (vibrations below 60 cm^-1 counted as 60): 528.0 J/(mol K)
Rotational constants (GHz): 0.873, 0.299, 0.234

**CN(O)/C=C\c1nc(N)c(Cl)n1C(F)F, C7H9ClF2N4O**

Frequencies (harmonic, cm-1): 37, 43, 66, 74, 110, 145, 164, 179, 190, 222, 231, 248, 284, 289, 311, 352, 423, 457, 501, 513, 545, 604, 632, 655, 700, 717, 749, 757, 783, 841, 853, 930, 945, 1072, 1091, 1112, 1126, 1148, 1183, 1193, 1229, 1256, 1330, 1362, 1386, 1392, 1428, 1454, 1471, 1482, 1496, 1525, 1560, 1577, 1638, 1679, 1696, 3025, 3120, 3157, 3158, 3179, 3233, 3292, 3559, 3663
Zero-point energy: 459.5 kJ/mol
Entropy at 298.15 K (vibrations below 60 cm^-1 counted as 60): 517.7 J/(mol K)
Rotational constants (GHz): 0.792, 0.354, 0.260

**N#CCC(=C=O)CCC(=O)O, C7H7NO3**

Frequencies (harmonic, cm-1): 34, 50, 51, 70, 124, 148, 203, 255, 322, 363, 418, 446, 510, 551, 571, 621, 662, 732, 752, 821, 916, 939, 968, 986, 1033, 1137, 1214, 1231, 1245, 1255, 1323, 1341, 1351, 1409, 1449, 1475, 1489, 1498, 1815, 2193, 2295, 3048, 3050, 3080, 3110, 3113, 3140, 3770
Zero-point energy: 350.4 kJ/mol
Entropy at 298.15 K (vibrations below 60 cm^-1 counted as 60): 446.6 J/(mol K)
Rotational constants (GHz): 1.315, 0.840, 0.624

**N#CC[C@@H](c1ccccc1)c1ccncc1, C14H12N2**

Frequencies (harmonic, cm-1): 25, 32, 59, 67, 105, 148, 206, 227, 267, 299, 370, 379, 383, 409, 480, 511, 550, 599, 626, 647, 677, 710, 751, 764, 781, 832, 858, 882, 884, 931, 959, 972, 982, 989, 1005, 1008, 1010, 1020, 1049, 1059, 1094, 1104, 1115, 1174, 1203, 1207, 1215, 1230, 1247, 1267, 1288, 1314, 1345, 1359, 1373, 1386, 1445, 1480, 1489, 1532, 1532, 1608, 1634, 1646, 1653, 2299, 3047, 3058, 3109, 3171, 3172, 3174, 3178, 3189, 3191, 3199, 3200, 3210
Zero-point energy: 590.1 kJ/mol
Entropy at 298.15 K (vibrations below 60 cm^-1 counted as 60): 485.5 J/(mol K)
Rotational constants (GHz): 0.800, 0.390, 0.303

**NC[C@@H](COc1ccccc1)c1cccs1, C13H15NOS**

Frequencies (harmonic, cm-1): 23, 34, 44, 53, 87, 126, 163, 184, 223, 237, 243, 279, 298, 417, 421, 447, 501, 516, 545, 581, 618, 625, 638, 682, 703, 710, 761, 765, 832, 838, 845, 858, 866, 895, 905, 917, 964, 978, 997, 1014, 1044, 1057, 1079, 1092, 1098, 1105, 1114, 1147, 1160, 1170, 1195, 1223, 1248, 1257, 1280, 1313, 1328, 1332, 1354, 1359, 1396, 1425, 1431, 1485, 1491, 1515, 1519, 1536, 1581, 1637, 1653, 1657, 2959, 2999, 3052, 3069, 3104, 3184, 3190, 3204, 3209, 3211, 3220, 3224, 3256, 3500, 3590
Zero-point energy: 670.4 kJ/mol
Entropy at 298.15 K (vibrations below 60 cm^-1 counted as 60): 517.4 J/(mol K)
Rotational constants (GHz): 1.062, 0.211, 0.190